**Reaction enthalpies from bond strengths, calculated (gas phase, 298.15 K, bond dissociation enthalpies in kJ/mol, ±3 kJ/mol)**

CCC=C(c1ccc(N)cc1)C1CC1 + C -> Cc1ccc(N)cc1 + CCC=CC1CC1
Broken: C-C in CCC=C(c1ccc(N)cc1)C1CC1 468.5, C-H in C 438.0
Formed: C-C in Cc1ccc(N)cc1 433.1, C-H in CCC=CC1CC1 447.0
ΔH = 906.5 - 880.1 = 26.4 kJ/mol